Bond lengths and angles of CO[C@@H]1CC[C@@]2(Cl)CC[C@H]3CC[C@]32N1 (calculated, isolated molecules, atoms numbered as in the SMILES, hydrogens last):

bond,length (Å)
C1-O2,1.416
O2-C3,1.399
C3-C4,1.525
C4-C5,1.534
C5-C6,1.513
C6-Cl7,1.830
C6-C8,1.519
C8-C9,1.546
C9-C10,1.544
C10-C11,1.540
C11-C12,1.544
C12-C13,1.564
C13-N14,1.446
N14-C3,1.469
C13-C6,1.527
C13-C10,1.554
C1-H15,1.094
C1-H16,1.086
C1-H17,1.089
C3-H18,1.098
C4-H19,1.090
C4-H20,1.090
C5-H21,1.090
C5-H22,1.094
C8-H23,1.091
C8-H24,1.088
C9-H25,1.088
C9-H26,1.090
C10-H27,1.087
C11-H28,1.087
C11-H29,1.089
C12-H30,1.087
C12-H31,1.086
N14-H32,1.017

angle,value (degrees)
C1-O2-C3,112.9
O2-C3-C4,107.3
O2-C3-N14,109.7
C4-C3-N14,114.5
C3-C4-C5,112.1
C4-C5-C6,109.9
C5-C6-Cl7,107.8
C5-C6-C8,121.6
C5-C6-C13,110.5
Cl7-C6-C8,105.7
Cl7-C6-C13,106.9
C8-C6-C13,103.4
C6-C8-C9,103.3
C8-C9-C10,107.1